**Geometry and vibrations, calculated (gas phase, Å, at the energy minimum)**

CS[C@@H](O)CP(C)C, C5H13OPS

21
CS[C@@H](O)CP(C)C C5H13OPS
C -0.0301 3.3400 -1.3090
S 0.4940 1.9748 -0.2593
C -0.9938 0.9384 -0.4228
O -1.2665 0.5902 -1.7567
C -0.8521 -0.2893 0.4699
P 0.4524 -1.4707 -0.1125
C 1.8624 -1.0199 0.9702
C -0.1315 -2.9659 0.7775
H 0.7984 4.0414 -1.3626
H -0.2653 2.9745 -2.3042
H -0.8963 3.8405 -0.8808
H -1.8423 1.5431 -0.1039
H -0.5822 -0.0338 -2.0307
H -1.8007 -0.8288 0.4240
H -0.6787 0.0066 1.5070
H 2.2810 -0.0666 0.6541
H 2.6361 -1.7815 0.8748
H 1.5595 -0.9513 2.0164
H 0.6199 -3.7499 0.6938
H -1.0510 -3.3285 0.3204
H -0.3134 -2.7635 1.8342

Frequencies (harmonic, cm-1): 56, 76, 89, 143, 164, 180, 196, 214, 224, 248, 288, 352, 384, 476, 575, 629, 701, 730, 745, 758, 805, 840, 901, 925, 966, 974, 981, 990, 1092, 1190, 1223, 1274, 1312, 1318, 1334, 1354, 1431, 1448, 1468, 1469, 1474, 1478, 1484, 1494, 3025, 3028, 3032, 3050, 3074, 3091, 3113, 3114, 3130, 3138, 3140, 3159, 3734
Zero-point energy: 110.5 kcal/mol
Entropy at 298.15 K (vibrations below 60 cm^-1 counted as 60): 444.1 J/(mol K)
Rotational constants (GHz): 2.711, 0.801, 0.686

CS[C@@H](O)Cc1ccc(C)cc1, C10H14OS

26
CS[C@@H](O)Cc1ccc(C)cc1 C10H14OS
C 4.0438 0.4523 1.1138
S 2.2821 0.8255 1.1756
C 2.0301 1.1062 -0.6015
O 2.2623 -0.0554 -1.3619
C 0.6365 1.6928 -0.8453
C -0.4751 0.7468 -0.4861
C -0.9185 -0.2112 -1.3963
C -1.9132 -1.1212 -1.0481
C -2.4975 -1.0955 0.2151
C -3.5549 -2.0880 0.6071
C -2.0632 -0.1249 1.1195
C -1.0679 0.7791 0.7773
H 4.3393 0.1226 2.1063
H 4.2256 -0.3454 0.3988
H 4.6180 1.3358 0.8434
H 2.7834 1.8214 -0.9304
H 1.6165 -0.7120 -1.0787
H 0.5826 1.9408 -1.9060
H 0.5457 2.6186 -0.2768
H -0.4913 -0.2382 -2.3909
H -2.2455 -1.8525 -1.7738
H -3.9587 -2.5975 -0.2655
H -3.1446 -2.8450 1.2761
H -4.3769 -1.5999 1.1285
H -2.5125 -0.0763 2.1033
H -0.7461 1.5210 1.4967

Frequencies (harmonic, cm-1): 8, 39, 56, 68, 102, 150, 162, 190, 246, 310, 340, 354, 397, 418, 436, 458, 492, 621, 651, 680, 726, 745, 777, 829, 857, 860, 904, 967, 980, 985, 988, 994, 1015, 1042, 1065, 1088, 1131, 1198, 1204, 1232, 1246, 1256, 1263, 1329, 1351, 1354, 1371, 1418, 1427, 1445, 1476, 1481, 1495, 1496, 1503, 1556, 1622, 1666, 3040, 3049, 3050, 3080, 3105, 3106, 3128, 3139, 3155, 3167, 3168, 3183, 3186, 3776
Zero-point energy: 137.0 kcal/mol
Entropy at 298.15 K (vibrations below 60 cm^-1 counted as 60): 480.4 J/(mol K)
Rotational constants (GHz): 1.681, 0.431, 0.400